Computed bond lengths and angles (gas phase, atoms numbered as in the SMILES, hydrogens last)

O/N=C/[C@@H]1CCCC[C@@H]1CCCc1ncc(F)cn1:

bond,length (Å)
O1-N2,1.413
N2=C3,1.272
C3-C4,1.494
C4-C5,1.524
C5-C6,1.526
C6-C7,1.526
C7-C8,1.528
C8-C9,1.533
C9-C10,1.533
C10-C11,1.528
C11-C12,1.535
C12-C13,1.498
C13:N14,1.339
N14:C15,1.333
C15:C16,1.379
C16-F17,1.338
C16:C18,1.381
C18:N19,1.331
C9-C4,1.545
N19:C13,1.338

angle,value (degrees)
O1-N2-C3,110.2
N2-C3-C4,121.3
C3-C4-C5,114.5
C3-C4-C9,110.4
C5-C4-C9,111.7
C4-C5-C6,110.0
C5-C6-C7,111.7
C6-C7-C8,111.4
C7-C8-C9,112.5
C8-C9-C10,112.3
C8-C9-C4,108.7
C10-C9-C4,112.5
C9-C10-C11,114.1
C10-C11-C12,114.1

O/N=C/[C@@H]1CCCC[C@H]1CCCc1ncc(F)cn1:

bond,length (Å)
O1-N2,1.407
N2=C3,1.272
C3-C4,1.493
C4-C5,1.533
C5-C6,1.522
C6-C7,1.522
C7-C8,1.524
C8-C9,1.529
C9-C10,1.528
C10-C11,1.522
C11-C12,1.529
C12-C13,1.497
C13:N14,1.339
N14:C15,1.331
C15:C16,1.381
C16-F17,1.337
C16:C18,1.380
C18:N19,1.332
C9-C4,1.539
N19:C13,1.338

angle,value (degrees)
O1-N2-C3,110.5
N2-C3-C4,120.4
C3-C4-C5,109.3
C3-C4-C9,111.2
C5-C4-C9,111.3
C4-C5-C6,111.6
C5-C6-C7,110.7
C6-C7-C8,111.0
C7-C8-C9,112.6
C8-C9-C10,111.8
C8-C9-C4,110.0
C10-C9-C4,110.9
C9-C10-C11,114.5
C10-C11-C12,111.5

O/N=C\[C@@H]1CCCC[C@@H]1CCCc1ncc(F)cn1:

bond,length (Å)
O1-N2,1.406
N2=C3,1.277
C3-C4,1.501
C4-C5,1.535
C5-C6,1.526
C6-C7,1.524
C7-C8,1.526
C8-C9,1.529
C9-C10,1.526
C10-C11,1.523
C11-C12,1.531
C12-C13,1.500
C13:N14,1.340
N14:C15,1.330
C15:C16,1.381
C16-F17,1.337
C16:C18,1.379
C18:N19,1.333
C9-C4,1.544
N19:C13,1.338

angle,value (degrees)
O1-N2-C3,112.0
N2-C3-C4,128.0
C3-C4-C5,110.3
C3-C4-C9,112.0
C5-C4-C9,110.4
C4-C5-C6,112.8
C5-C6-C7,111.1
C6-C7-C8,111.3
C7-C8-C9,111.7
C8-C9-C10,113.0
C8-C9-C4,110.9
C10-C9-C4,111.3
C9-C10-C11,114.2
C10-C11-C12,112.1

O/N=C\[C@@H]1CCCC[C@H]1CCCc1ncc(F)cn1:

bond,length (Å)
O1-N2,1.409
N2=C3,1.276
C3-C4,1.495
C4-C5,1.534
C5-C6,1.524
C6-C7,1.524
C7-C8,1.524
C8-C9,1.528
C9-C10,1.531
C10-C11,1.524
C11-C12,1.530
C12-C13,1.497
C13:N14,1.340
N14:C15,1.331
C15:C16,1.381
C16-F17,1.338
C16:C18,1.380
C18:N19,1.332
C9-C4,1.537
N19:C13,1.338

angle,value (degrees)
O1-N2-C3,111.8
N2-C3-C4,128.9
C3-C4-C5,109.5
C3-C4-C9,110.4
C5-C4-C9,110.6
C4-C5-C6,111.3
C5-C6-C7,111.0
C6-C7-C8,110.9
C7-C8-C9,111.8
C8-C9-C10,112.3
C8-C9-C4,109.9
C10-C9-C4,112.9
C9-C10-C11,115.2
C10-C11-C12,111.3